**Geometry (calculated, gas phase, Å, at the energy minimum)**

N#CCOC(=O)OCCc1ccccc1, C11H11NO3

Rotational constants (GHz): 0.899, 0.460, 0.349

26
N#CCOC(=O)OCCc1ccccc1
H 0.6937 2.4368 1.6640
N -3.1902 -1.6554 -1.1646
C -0.6084 -1.3209 1.5799
O -0.6750 -2.5064 0.9400
C -2.6815 -2.2386 -0.3069
H 0.4970 0.4152 3.1352
C 1.2636 0.9888 -2.8891
C -0.3109 0.8301 -1.0729
H -2.5750 -2.8833 1.6859
C -2.0030 -2.9791 0.7664
H 1.5088 0.8503 -3.9325
C 2.2078 1.5183 -2.0148
O 0.6495 -0.9267 1.5658
C 0.6298 1.3542 -0.1883
C 0.8914 0.3832 2.1210
C 1.8916 1.6975 -0.6735
H -1.9122 -4.0230 0.4843
H -0.7400 0.2352 -3.0855
H -1.2977 0.5659 -0.7128
H 1.9755 0.4449 2.1445
C 0.2967 1.4983 1.2714
H 3.1876 1.7951 -2.3778
O -1.5497 -0.7549 2.0681
H 2.6300 2.1127 0.0018
H -0.7822 1.5161 1.4065
C 0.0026 0.6456 -2.4159

N#CCOC(=O)OCCl, C4H4ClNO3

Rotational constants (GHz): 4.515, 0.590, 0.582

13
N#CCOC(=O)OCCl
H 1.7625 -1.4965 0.2291
N -0.5206 -3.1319 1.6731
C -0.8949 2.3655 -0.2355
H -1.8019 2.7928 -0.6394
H -0.8927 2.3195 0.8469
O 0.0816 -0.8929 -0.8266
H 1.0946 -2.6206 -0.9835
O -0.7871 1.0774 -0.7955
C 0.0080 0.2410 -0.1174
C 0.8535 -1.9120 -0.1985
C 0.0856 -2.5872 0.8546
O 0.5500 0.4545 0.9270
Cl 0.4615 3.3905 -0.7342